Isomers of C7H12O5S, computed (isolated molecules, 298.15 K, machine-learned potential, ±0.2 kcal/mol)

| isomer | ΔH relative to the lowest isomer listed (kcal/mol) |
| --- | --- |
| CS(=O)(=O)/C=C/C(=O)OCCCO | 0.0 |
| CS(=O)(=O)/C=C\C(=O)OCCCO | 3.8 |